**Computed enthalpies of homolysis (isolated molecules, 298.15 K, ±0.02 eV)**

Clc1cnccn1:

{"bond": "C-Cl", "radicals_formed": "[Cl] (chlorine atom) + [c]1cnccn1", "enthalpy_of_homolysis_ev": 3.998}
{"bond": "C-H", "radicals_formed": "Clc1cnc[c]n1 + [H] (hydrogen atom)", "enthalpy_of_homolysis_ev": 4.704}
{"bond": "C-H", "radicals_formed": "Clc1[c]nccn1 + [H] (hydrogen atom)", "enthalpy_of_homolysis_ev": 4.712}
{"bond": "C-H", "radicals_formed": "Clc1cn[c]cn1 + [H] (hydrogen atom)", "enthalpy_of_homolysis_ev": 4.728}

Fc1cnc(Br)cn1:

{"bond": "C-Br", "radicals_formed": "Fc1cn[c]cn1 + [Br] (bromine atom)", "enthalpy_of_homolysis_ev": 3.377}
{"bond": "C-H", "radicals_formed": "Fc1[c]nc(Br)cn1 + [H] (hydrogen atom)", "enthalpy_of_homolysis_ev": 4.743}
{"bond": "C-H", "radicals_formed": "Fc1cnc(Br)[c]n1 + [H] (hydrogen atom)", "enthalpy_of_homolysis_ev": 4.776}
{"bond": "C-F", "radicals_formed": "[F] (fluorine atom) + Brc1cn[c]cn1", "enthalpy_of_homolysis_ev": 5.422}

Fc1cnc(Cl)cn1:

{"bond": "C-Cl", "radicals_formed": "Fc1cn[c]cn1 + [Cl] (chlorine atom)", "enthalpy_of_homolysis_ev": 4.036}
{"bond": "C-H", "radicals_formed": "Fc1[c]nc(Cl)cn1 + [H] (hydrogen atom)", "enthalpy_of_homolysis_ev": 4.743}
{"bond": "C-H", "radicals_formed": "Fc1cnc(Cl)[c]n1 + [H] (hydrogen atom)", "enthalpy_of_homolysis_ev": 4.774}
{"bond": "C-F", "radicals_formed": "[F] (fluorine atom) + Clc1cn[c]cn1", "enthalpy_of_homolysis_ev": 5.429}

Fc1cnc(F)cn1:

{"bond": "C-H", "radicals_formed": "Fc1[c]nc(F)cn1 + [H] (hydrogen atom)", "enthalpy_of_homolysis_ev": 4.768}
{"bond": "C-F", "radicals_formed": "[F] (fluorine atom) + Fc1cn[c]cn1", "enthalpy_of_homolysis_ev": 5.435}

Fc1cnc(S)cn1:

{"bond": "S-H", "radicals_formed": "Fc1cnc([S])cn1 + [H] (hydrogen atom)", "enthalpy_of_homolysis_ev": 3.672}
{"bond": "C-S", "radicals_formed": "Fc1cn[c]cn1 + [SH] (sulfanyl radical)", "enthalpy_of_homolysis_ev": 3.709}
{"bond": "C-H", "radicals_formed": "Fc1cnc(S)[c]n1 + [H] (hydrogen atom)", "enthalpy_of_homolysis_ev": 4.718}
{"bond": "C-H", "radicals_formed": "Fc1[c]nc(S)cn1 + [H] (hydrogen atom)", "enthalpy_of_homolysis_ev": 4.725}
{"bond": "C-F", "radicals_formed": "[F] (fluorine atom) + Sc1cn[c]cn1", "enthalpy_of_homolysis_ev": 5.423}